Conformers of C1C[C@H]2CCN[C@H]3CCN[C@H]3[C@@H]2C1, calculated (gas phase, atoms numbered as in the SMILES, hydrogens last, from a machine-learned potential, ±0.1 kcal/mol)

{"conformer": "1", "shape": "differs in other angles", "delta_e_kcal_per_mol": 0.00}
{"conformer": "2", "shape": "differs in other angles", "delta_e_kcal_per_mol": 1.25}
{"conformer": "3", "shape": "differs in other angles", "delta_e_kcal_per_mol": 5.24}